## Reaction enthalpies from bond strengths, computed (gas phase, 298.15 K, bond dissociation enthalpies in kcal/mol, ±0.6 kcal/mol)

O=C(Br)C(=O)c1ccc(Cl)cc1 + ammonia (N) → Nc1ccc(Cl)cc1 + O=CC(=O)Br
Broken: C-C in O=C(Br)C(=O)c1ccc(Cl)cc1 97.9, N-H in ammonia (N) 107.2
Formed: C-N in Nc1ccc(Cl)cc1 104.5, C-H in O=CC(=O)Br 88.6
ΔH = 205.1 - 193.1 = 12.0 kcal/mol